## Bond dissociation enthalpies of NC(=O)CC=NCS (calculated, gas phase, 298.15 K, machine-learned potential, ±0.02 eV)

bond: radicals formed | bond dissociation enthalpy (eV)
C-S: [CH2]N=CCC(N)=O + [SH] | 2.702
C-N: [N]=CCC(N)=O + [CH2]S | 3.042
C-C: N[C]=O + [CH2]C=NCS | 3.322
C-H: NC(=O)CC=N[CH]S + [H] | 3.588
C-H: NC(=O)[CH]C=NCS + [H] | 3.716
S-H: NC(=O)CC=NC[S] + [H] | 3.786
C-C: [CH2]C(N)=O + [CH]=NCS | 3.842
C-H: NC(=O)C[C]=NCS + [H] | 4.225
C-N: [NH2] + O=[C]CC=NCS | 4.360
N-H: [NH]C(=O)CC=NCS + [H] | 4.935